# Tautomers (calculated, isolated molecules, 298.15 K, ±0.4 kcal/mol)

tautomer A: tautomer B | ΔH (A to B) (kcal/mol) | ΔG (A to B) (kcal/mol)
CC(O)=NBCCF: CC(=O)NBCCF | -15.6 | -14.6
C=C(O)NBCCF: CC(=O)NBCCF | -19.9 | -20.2
CC(O)=NBCN=C(C)O: CC(=O)NBCNC(C)=O | -28.3 | -28.2
C=C(O)NCBN=C(C)O: CC(=O)NBCNC(C)=O | -39.0 | -38.7
C=C(O)NBCN=C(C)O: CC(=O)NBCNC(C)=O | -31.0 | -31.3
C=C(O)NBCNC(C)=O: CC(=O)NBCNC(C)=O | -21.8 | -21.4
C=C(O)OCBN(C)C: CC(=O)OCBN(C)C | -26.1 | -26.5
CC(C)(C)BC=C(O)O: CC(C)(C)BCC(=O)O | -12.0 | -12.9
CC(C)BC=C(N)O: CC(C)BCC(N)=O | -7.2 | -7.8
CC(C)BCC(=N)O: CC(C)BCC(N)=O | -12.4 | -12.6
CCCBN=C(C)O: CCCBNC(C)=O | -15.6 | -14.4
C=C(O)NBCCC: CCCBNC(C)=O | -19.6 | -19.9
CN(C)BC=[N+]([O-])O: CN(C)BC[N+](=O)[O-] | -9.4 | -9.6